**Enthalpies of homolysis (computed, isolated molecules, 298.15 K, some bonds left out, ±0.4 kcal/mol)**

CC(C)(C)CBBr:

bond	radicals formed	enthalpy of homolysis (kcal/mol)
C-C	C[C](C)C + [CH2]BBr	78.0
C-C	[CH3] + C[C](C)CBBr	79.7
C-H	CC(C)(C)[CH]BBr + [H]	90.7
C-H	[CH2]C(C)(C)CBBr + [H]	102.5
B-H	CC(C)(C)C[B]Br + [H]	102.9
C-B	[CH2]C(C)(C)C + [BH]Br	103.0
B-Br	[BH]CC(C)(C)C + [Br]	106.3

CC(C)BCC(N)=O:

bond	radicals formed	enthalpy of homolysis (kcal/mol)
C-C	[CH3] + C[CH]BCC(N)=O	76.0
C-C	[CH2]BC(C)C + N[C]=O	81.7
C-H	C[C](C)BCC(N)=O + [H]	84.3
C-H	CC(C)B[CH]C(N)=O + [H]	92.6
C-N	CC(C)BC[C]=O + [NH2]	98.3
C-B	C[CH]C + [BH]CC(N)=O	99.7
C-B	[BH]C(C)C + [CH2]C(N)=O	101.5
B-H	CC(C)[B]CC(N)=O + [H]	103.9
N-H	CC(C)BCC([NH])=O + [H]	112.1